## Reaction enthalpies from bond strengths (computed, gas phase, 298.15 K, bond dissociation enthalpies in kcal/mol, from a machine-learned potential, ±0.6 kcal/mol)

CSC1CCCCC1c1ccccc1 + CCl -> C + CSC1CCCCC1c1ccccc1Cl; broken H-C in CSC1CCCCC1c1ccccc1 111.7, C-Cl in CCl 83.6; formed H-C in C 104.7, C-Cl in CSC1CCCCC1c1ccccc1Cl 95.4; ΔH 195.3 - 200.1 = -4.8 kcal/mol

NCCc1cccc(CN)c1 + C -> CCCc1cccc(CN)c1 + N; broken C-N in NCCc1cccc(CN)c1 86.8, C-H in C 104.7; formed C-C in CCCc1cccc(CN)c1 90.0, N-H in N 107.2; ΔH 191.5 - 197.2 = -5.7 kcal/mol

CC(=O)Oc1cccc(OCBr)c1 + [H][H] -> CC(=O)Oc1cccc(O)c1 + CBr; broken O-C in CC(=O)Oc1cccc(OCBr)c1 66.7, H-H in [H][H] 104.1; formed O-H in CC(=O)Oc1cccc(O)c1 87.7, C-H in CBr 100.6; ΔH 170.8 - 188.3 = -17.5 kcal/mol

O=CCC=S + CCl -> CCC=O + S=CCl; broken C-C in O=CCC=S 76.3, C-Cl in CCl 83.6; formed C-C in CCC=O 83.5, C-Cl in S=CCl 79.5; ΔH 159.9 - 163.0 = -3.1 kcal/mol

CC(=O)OC(C)CC1CCC1 + C -> CCC(C)OC(C)=O + C1CCC1; broken C-C in CC(=O)OC(C)CC1CCC1 91.7, C-H in C 104.7; formed C-C in CCC(C)OC(C)=O 90.9, C-H in C1CCC1 99.8; ΔH 196.4 - 190.7 = 5.7 kcal/mol

CCCS(=O)(=O)NCOC(C)=O + C -> CCCS(C)(=O)=O + CC(=O)OCN; broken S-N in CCCS(=O)(=O)NCOC(C)=O 76.3, C-H in C 104.7; formed S-C in CCCS(C)(=O)=O 71.4, N-H in CC(=O)OCN 103.4; ΔH 181.0 - 174.8 = 6.2 kcal/mol